Interaction energies of cyclopropane, C1CC1 and acetic acid, CC(=O)O, C···H, computed (gas phase, molecules kept rigid in the shapes that they have in contact, zero with the same shapes far apart, from a machine-learned potential, ±0.1 kcal/mol):

| distance (Å) | interaction energy (kcal/mol) |
| --- | --- |
| 1.87 | -1.9 |
| 2.07 | -4.1 |
| 2.27 | -4.6 |
| 2.47 | -4.3 |
| 2.67 | -3.8 |
| 2.97 | -2.8 |
| 3.27 | -2.0 |
| 3.77 | -1.2 |
| 4.27 | -0.7 |
| 5.27 | -0.3 |
| 6.27 | -0.1 |
| 8.27 | 0.0 |